## Computed isomers of C12H16OSi (gas phase, 298.15 K, machine-learned potential, ±0.2 kcal/mol)

| isomer | enthalpy above the lowest of these (kcal/mol) |
| --- | --- |
| COc1ccc(/C=C\[C@H]2C[C@@H]2[SiH3])cc1 | 1.3 |
| COc1ccc(/C=C\[C@H]2C[C@H]2[SiH3])cc1 | 2.2 |
| COc1ccc(/C=C/[C@H]2C[C@@H]2[SiH3])cc1 | 0.0 |
| COc1ccc(/C=C/[C@H]2C[C@H]2[SiH3])cc1 | 1.6 |